Geometry, computed (gas phase, Å, at the energy minimum)

23
C7H12O3Si
O -1.0569 0.2920 1.2123
H -0.5384 -1.4644 -0.6076
C 1.2685 -2.3139 -2.3988
C -1.3657 0.3465 -1.4277
C -0.8070 -1.0491 -1.5788
O -0.4256 1.2018 -0.7507
H 1.5573 2.6351 2.9069
H 0.6772 -3.2286 -2.3549
O 0.5663 -0.2496 -3.3577
C 0.8166 1.9473 2.5126
C 0.3729 -1.1124 -2.5317
Si -0.0686 0.8205 3.7274
H -2.2975 0.3335 -0.8684
H 1.9673 -2.3538 -3.2279
H -1.5115 1.0975 3.7951
H -1.5041 0.8113 -2.3982
H 1.8186 -2.2425 -1.4593
H -1.5827 -1.7040 -1.9876
C -0.3750 1.0689 0.5780
C 0.6161 1.9766 1.1884
H 0.2050 -0.6008 3.4609
H 0.5164 1.1500 5.0472
H 1.1507 2.6382 0.5205
SMILES: CC(=O)CCOC(=O)/C=C\[SiH3]

31
C14H13NO3
C 2.7487 2.5598 1.1132
C 3.1152 3.7399 1.7424
H -0.8329 -3.5941 -0.4783
H -0.1885 1.9762 2.7044
H -2.5306 -3.3429 -0.0414
C -0.1399 -1.2115 -0.0015
H -1.1273 -2.1577 -2.4898
O -1.3739 -1.7080 0.1853
C 2.6515 5.5056 3.3744
C -1.6745 -2.9100 -0.5465
C -2.5810 -3.6732 -4.2408
H -1.5868 -3.5791 -4.6794
H -3.1312 -2.7665 -4.4905
C -1.9947 -2.5919 -1.9906
H 3.3932 2.1346 0.3559
N 2.9514 6.4924 3.9016
O -2.6683 -4.8668 -2.1808
C 2.2821 4.2854 2.7183
C 1.2110 0.6807 0.7223
H -3.0778 -4.5443 -4.6556
C 0.0532 0.0136 0.8010
H 4.0376 4.2390 1.4846
C 0.7322 2.4673 2.4245
H -2.7961 -1.8500 -2.0455
H 1.9651 0.2803 0.0536
O 0.6847 -1.7074 -0.7313
H -0.7747 0.3282 1.4195
H 0.4533 4.0684 3.8236
C 1.5537 1.9105 1.4360
C 1.0882 3.6424 3.0608
C -2.4428 -3.8208 -2.7493
SMILES: CC(=O)CCOC(=O)/C=C/c1ccc(C#N)cc1

31
C14H13NO3
H 3.1318 -0.9372 -2.2672
H 1.8280 1.1078 -3.0241
C 0.9682 1.6700 0.6981
C 1.9983 -2.3057 -1.2238
H 0.9032 3.2803 -2.2933
C -1.7569 -0.1661 1.5357
C 0.9168 -2.7996 -0.3394
H -3.1265 -1.7283 1.1479
H 1.6232 -0.3362 1.0057
H -2.1857 1.5140 0.3111
H -3.5462 0.9875 1.2882
N -0.2582 4.9456 0.5423
C 2.3258 -1.0471 -1.5493
H -2.1925 1.8650 2.0535
C -2.2106 -1.3428 0.6908
C 1.4668 0.4469 0.2788
H -1.5963 -3.3512 0.1777
H -0.7885 -2.6801 1.6032
C 1.5785 1.2645 -1.9834
C -2.4664 1.1369 1.2964
H 2.5833 -3.1147 -1.6381
C 0.2028 3.9408 0.1957
C 1.0625 2.4853 -1.5796
C 1.7630 0.2239 -1.0672
H 0.7315 1.8288 1.7398
O -0.8770 -0.2843 2.3597
O 0.9578 -3.8874 0.1818
C -1.1867 -2.4450 0.6192
C 0.7527 2.6876 -0.2329
H -2.4813 -0.9994 -0.3085
O -0.1213 -1.9599 -0.2186
SMILES: CC(=O)CCOC(=O)/C=C\c1ccc(C#N)cc1

29
C12H13NO3
H 4.0011 -3.7522 -2.5836
H -2.4272 2.0839 -0.4835
H 2.5642 -1.8409 -2.0078
C -1.4207 2.4920 -0.4572
C 1.8540 -5.3491 -0.7589
H -1.9743 3.9665 3.4326
O -0.4811 1.4778 -0.8557
C 0.9808 -4.3378 -0.3760
C -1.0859 3.0196 0.9208
H -0.7467 5.0626 2.8243
H -0.0454 3.3528 0.9564
H -1.3306 3.2706 -1.2068
O -2.7935 4.6324 0.5376
C 0.3257 -0.6973 -0.8176
C -1.9729 4.1815 1.3073
H 1.0697 -0.3153 -1.5011
H -1.1901 2.2307 1.6672
O -1.5770 0.0027 0.4477
C -0.6854 0.2607 -0.3245
C 2.3210 -2.8237 -1.6309
C -1.7800 4.7418 2.6914
H -2.4518 5.5797 2.8469
N 2.9191 -5.1522 -1.5365
C 3.1322 -3.8994 -1.9557
C 1.2050 -3.0350 -0.8176
C 0.2815 -1.9730 -0.4166
H -0.5152 -2.2520 0.2640
H 0.1331 -4.5624 0.2569
H 1.6903 -6.3649 -0.4232
SMILES: CC(=O)CCOC(=O)/C=C/c1ccncc1

21
C6H9BO5
H -0.2995 3.8311 -2.5105
H -3.4755 2.9215 -2.9246
H 1.1977 -3.1248 2.8216
O 0.7693 -0.4132 -0.2223
H 1.3035 -2.3534 0.2709
C -0.5506 -0.6942 -0.2744
O -1.2257 3.6954 -2.7076
H 2.5614 -1.1041 0.3717
H 0.2273 1.6531 -1.3097
H -2.3766 0.0692 -1.1369
O 0.6113 -0.2122 2.4694
O -1.0299 -1.6841 0.2203
C 1.8100 -2.2285 2.9287
O -3.0225 2.2173 -2.4569
B -1.7129 2.5068 -2.2440
H 1.7963 -1.9045 3.9641
C -1.3318 0.3196 -1.0138
H 2.8250 -2.4859 2.6259
C 1.2384 -1.1522 2.0489
C 1.5118 -1.3241 0.5632
C -0.8271 1.4672 -1.4841
SMILES: CC(=O)COC(=O)/C=C/B(O)O

18
C7H7NO3
H -1.6376 2.2159 1.8831
H -1.1133 -1.9840 -2.7818
O 1.1041 0.2712 -0.1532
C 0.8560 -0.4747 -1.3321
O -0.1968 -2.0621 0.0970
H 0.3176 0.1248 -2.0660
C 0.0158 0.8827 0.3455
H 1.3375 1.4510 2.0204
C 0.3304 1.5283 1.6401
O -1.0551 0.9108 -0.2031
H 0.4989 -2.6729 -2.9226
H -0.7354 -3.4984 -1.9337
C 0.0684 -1.7425 -1.0346
C -0.3421 -2.5357 -2.2430
H 1.8325 -0.7403 -1.7325
C -0.4075 2.8132 3.5514
N -0.2339 3.3409 4.5678
C -0.6395 2.1716 2.2973
SMILES: CC(=O)COC(=O)/C=C/C#N